**Isomers, computed (gas phase, 298.15 K)**

**C3H6N4O (±1.5 kJ/mol)**

isomer	relative enthalpy (kJ/mol)
N#CNC(=O)NCN	0.0
N#CCNC(=O)NN	72.2
NC(=O)N1CCN=N1	84.4
C[C@H](N=[N+]=[N-])C(N)=O	121.3
[N-]=[N+]=NCCC(N)=O	130.5
CC(=O)NCN=[N+]=[N-]	151.1
[N-]=[N+]=NC(=O)CCN	154.8
CNC(=O)CN=[N+]=[N-]	157.5

**C6H13FNP (±1.7 kJ/mol)**

isomer	relative enthalpy (kJ/mol)
C[P@](CF)[C@H]1CCCN1	0.0
C/N=C(/CF)CP(C)C	7.9
CN(/C=C/F)CP(C)C	65.2

**C10H18OS (±0.9 kJ/mol)**

isomer	relative enthalpy (kJ/mol)
C1CC[C@H]2CCCOS[C@H]2CC1	0.0
C1CC[C@H]2CCCOS[C@@H]2CC1	1.9

**C11H17F2N5O3S (±1.3 kJ/mol)**

isomer	relative enthalpy (kJ/mol)
OC[C@H]1N[C@H]2N[C@@](C(F)F)([C@H](O)c3c[nH]nn3)SC[C@@H]2CO1	0.0
OC[C@H]1N[C@H]2N[C@](C(F)F)([C@@H](O)c3c[nH]nn3)SC[C@@H]2CO1	12.0
OC[C@H]1N[C@H]2N[C@](C(F)F)([C@H](O)c3c[nH]nn3)SC[C@H]2CO1	15.8
OC[C@H]1N[C@H]2N[C@@](C(F)F)([C@H](O)c3c[nH]nn3)SC[C@H]2CO1	21.7

**C4H7NO2S (±1.5 kJ/mol)**

isomer	relative enthalpy (kJ/mol)
NC(=O)C(=S)CCO	0.0
N#C[C@H](O)[C@H](O)CS	43.2

**C5H10ClNO (±0.8 kJ/mol)**

isomer	relative enthalpy (kJ/mol)
COCC/N=C/CCl	0.0
COCC/N=C\CCl	12.6